Bond strengths (calculated, isolated molecules, 298.15 K, ±2 kJ/mol):

C=CC1CCCC(C(N)=O)C1:

bond	radicals formed	bond dissociation enthalpy (kJ/mol)
C-C	[CH]=C (vinyl radical) + NC(=O)C1C[CH]CCC1	417.4
C-C	C=CC1C[CH]CCC1 + N[C]=O	361.0
C-N	C=CC1CCCC([C]=O)C1 + [NH2] (amino radical)	411.3
C-H	[CH]=CC1CCCC(C(N)=O)C1 + [H] (hydrogen atom)	464.4
C-H	C=[C]C1CCCC(C(N)=O)C1 + [H] (hydrogen atom)	451.7
C-H	C=C[C]1CCCC(C(N)=O)C1 + [H] (hydrogen atom)	349.6
C-H	C=CC1[CH]CCC(C(N)=O)C1 + [H] (hydrogen atom)	419.6
C-H	C=CC1C[CH]CC(C(N)=O)C1 + [H] (hydrogen atom)	413.4
C-H	C=CC1CC[CH]C(C(N)=O)C1 + [H] (hydrogen atom)	414.9
C-H	C=CC1CCC[C](C(N)=O)C1 + [H] (hydrogen atom)	385.8
N-H	C=CC1CCCC(C([NH])=O)C1 + [H] (hydrogen atom)	468.7
C-H	C=CC1[CH]C(C(N)=O)CCC1 + [H] (hydrogen atom)	415.0

C=CC1CCCC(C2CC2)C1:

bond	radicals formed	bond dissociation enthalpy (kJ/mol)
C-C	[CH]=C (vinyl radical) + [CH]1CCCC(C2CC2)C1	417.8
C-C	C=CC1C[CH]CCC1 + [CH]1CC1	411.3
C-H	[CH]=CC1CCCC(C2CC2)C1 + [H] (hydrogen atom)	464.4
C-H	C=[C]C1CCCC(C2CC2)C1 + [H] (hydrogen atom)	450.8
C-H	C=C[C]1CCCC(C2CC2)C1 + [H] (hydrogen atom)	349.3
C-H	C=CC1[CH]CCC(C2CC2)C1 + [H] (hydrogen atom)	416.1
C-H	C=CC1C[CH]CC(C2CC2)C1 + [H] (hydrogen atom)	413.6
C-H	C=CC1CC[CH]C(C2CC2)C1 + [H] (hydrogen atom)	415.7
C-H	C=CC1CCC[C](C2CC2)C1 + [H] (hydrogen atom)	402.5
C-H	C=CC1CCCC([C]2CC2)C1 + [H] (hydrogen atom)	445.5
C-H	C=CC1CCCC(C2[CH]C2)C1 + [H] (hydrogen atom)	455.3
C-H	C=CC1[CH]C(C2CC2)CCC1 + [H] (hydrogen atom)	419.8

C=CC1CCCC(C=C)C1:

bond	radicals formed	bond dissociation enthalpy (kJ/mol)
C-C	[CH]=C (vinyl radical) + C=CC1C[CH]CCC1	417.6
C-H	[CH]=CC1CCCC(C=C)C1 + [H] (hydrogen atom)	464.5
C-H	C=[C]C1CCCC(C=C)C1 + [H] (hydrogen atom)	451.1
C-H	C=C[C]1CCCC(C=C)C1 + [H] (hydrogen atom)	349.6
C-H	C=CC1[CH]CCC(C=C)C1 + [H] (hydrogen atom)	416.3
C-H	C=CC1C[CH]CC(C=C)C1 + [H] (hydrogen atom)	413.6
C-H	C=CC1[CH]C(C=C)CCC1 + [H] (hydrogen atom)	417.6

C=CC1CCCC(CC)C1:

bond	radicals formed	bond dissociation enthalpy (kJ/mol)
C-C	[CH]=C (vinyl radical) + CCC1C[CH]CCC1	417.7
C-C	C=CC1C[CH]CCC1 + [CH2]C (ethyl radical)	366.9
C-C	[CH2]C1CCCC(C=C)C1 + [CH3] (methyl radical)	374.2
C-H	[CH]=CC1CCCC(CC)C1 + [H] (hydrogen atom)	464.3
C-H	C=[C]C1CCCC(CC)C1 + [H] (hydrogen atom)	450.9
C-H	C=C[C]1CCCC(CC)C1 + [H] (hydrogen atom)	349.5
C-H	C=CC1[CH]CCC(CC)C1 + [H] (hydrogen atom)	416.1
C-H	C=CC1C[CH]CC(CC)C1 + [H] (hydrogen atom)	413.4
C-H	C=CC1CC[CH]C(CC)C1 + [H] (hydrogen atom)	414.6
C-H	C=CC1CCC[C](CC)C1 + [H] (hydrogen atom)	407.0
C-H	C=CC1CCCC([CH]C)C1 + [H] (hydrogen atom)	412.8
C-H	[CH2]CC1CCCC(C=C)C1 + [H] (hydrogen atom)	422.0
C-H	C=CC1[CH]C(CC)CCC1 + [H] (hydrogen atom)	415.9

C=CC1CCCC(Cl)C1:

bond	radicals formed	bond dissociation enthalpy (kJ/mol)
C-C	[CH]=C (vinyl radical) + ClC1C[CH]CCC1	417.1
C-Cl	C=CC1C[CH]CCC1 + [Cl] (chlorine atom)	360.1
C-H	[CH]=CC1CCCC(Cl)C1 + [H] (hydrogen atom)	464.9
C-H	C=[C]C1CCCC(Cl)C1 + [H] (hydrogen atom)	452.0
C-H	C=C[C]1CCCC(Cl)C1 + [H] (hydrogen atom)	350.2
C-H	C=CC1[CH]CCC(Cl)C1 + [H] (hydrogen atom)	417.2
C-H	C=CC1C[CH]CC(Cl)C1 + [H] (hydrogen atom)	414.2
C-H	C=CC1CC[CH]C(Cl)C1 + [H] (hydrogen atom)	411.5
C-H	C=CC1CCC[C](Cl)C1 + [H] (hydrogen atom)	404.0
C-H	C=CC1[CH]C(Cl)CCC1 + [H] (hydrogen atom)	413.4

C=CC1CCCC(F)C1:

bond	radicals formed	bond dissociation enthalpy (kJ/mol)
C-C	[CH]=C (vinyl radical) + FC1C[CH]CCC1	416.6
C-F	C=CC1C[CH]CCC1 + [F] (fluorine atom)	482.1
C-H	[CH]=CC1CCCC(F)C1 + [H] (hydrogen atom)	464.6
C-H	C=[C]C1CCCC(F)C1 + [H] (hydrogen atom)	451.4
C-H	C=C[C]1CCCC(F)C1 + [H] (hydrogen atom)	350.0
C-H	C=CC1[CH]CCC(F)C1 + [H] (hydrogen atom)	416.6
C-H	C=CC1C[CH]CC(F)C1 + [H] (hydrogen atom)	416.3
C-H	C=CC1CC[CH]C(F)C1 + [H] (hydrogen atom)	420.4
C-H	C=CC1CCC[C](F)C1 + [H] (hydrogen atom)	411.2
C-H	C=CC1[CH]C(F)CCC1 + [H] (hydrogen atom)	420.6

C=CC1CCCC(N(C)C)C1:

bond	radicals formed	bond dissociation enthalpy (kJ/mol)
C-C	[CH]=C (vinyl radical) + CN(C)C1C[CH]CCC1	417.7
C-N	C=CC1C[CH]CCC1 + C[N]C	323.7
C-N	C=CC1CCCC([N]C)C1 + [CH3] (methyl radical)	319.7
C-H	[CH]=CC1CCCC(N(C)C)C1 + [H] (hydrogen atom)	464.4
C-H	C=[C]C1CCCC(N(C)C)C1 + [H] (hydrogen atom)	450.8
C-H	C=C[C]1CCCC(N(C)C)C1 + [H] (hydrogen atom)	349.5
C-H	C=CC1[CH]CCC(N(C)C)C1 + [H] (hydrogen atom)	416.4
C-H	C=CC1C[CH]CC(N(C)C)C1 + [H] (hydrogen atom)	413.5
C-H	C=CC1CC[CH]C(N(C)C)C1 + [H] (hydrogen atom)	413.7
C-H	C=CC1CCC[C](N(C)C)C1 + [H] (hydrogen atom)	384.8
C-H	[CH2]N(C)C1CCCC(C=C)C1 + [H] (hydrogen atom)	381.0
C-H	C=CC1[CH]C(N(C)C)CCC1 + [H] (hydrogen atom)	414.8

C=CC1CCCC(N)C1:

bond	radicals formed	bond dissociation enthalpy (kJ/mol)
C-C	[CH]=C (vinyl radical) + NC1C[CH]CCC1	417.4
C-N	C=CC1C[CH]CCC1 + [NH2] (amino radical)	362.5
C-H	[CH]=CC1CCCC(N)C1 + [H] (hydrogen atom)	464.4
C-H	C=[C]C1CCCC(N)C1 + [H] (hydrogen atom)	451.4
C-H	C=C[C]1CCCC(N)C1 + [H] (hydrogen atom)	349.5
C-H	C=CC1[CH]CCC(N)C1 + [H] (hydrogen atom)	416.5
C-H	C=CC1C[CH]CC(N)C1 + [H] (hydrogen atom)	413.8
C-H	C=CC1CC[CH]C(N)C1 + [H] (hydrogen atom)	418.4
C-H	C=CC1CCC[C](N)C1 + [H] (hydrogen atom)	381.1
N-H	C=CC1CCCC([NH])C1 + [H] (hydrogen atom)	420.7
C-H	C=CC1[CH]C(N)CCC1 + [H] (hydrogen atom)	419.3